## Reaction enthalpies from bond strengths, computed (gas phase, 298.15 K, bond dissociation enthalpies in kcal/mol, ±0.6 kcal/mol)

C=C(C)CC(=O)Cc1ccc(C#N)cc1 + Br → C=C(C)CC(=O)Br + Cc1ccc(C#N)cc1
Broken: C-C in C=C(C)CC(=O)Cc1ccc(C#N)cc1 71.1, Br-H in Br 87.2
Formed: C-Br in C=C(C)CC(=O)Br 69.3, C-H in Cc1ccc(C#N)cc1 89.2
ΔH = 158.3 - 158.5 = -0.2 kcal/mol